Calculated acidities (isolated molecules, 298.15 K, ±2 kJ/mol):

CC(CCc1ccccc1)OC(=O)CCCO:

ion formed: atom | deprotonation enthalpy (kJ/mol)
CC(CCc1ccccc1)OC(=O)CCC[O-]: O | 1516.0
CC(CCc1ccccc1)OC(=O)[CH-]CCO: C | 1516.7

CS(=O)(=O)C(O)C(=O)OCC#N:

CS(=O)(=O)[C-](O)C(=O)OCC#N: C | 1414.5
[CH2-]S(=O)(=O)C(O)C(=O)OCC#N: C | 1443.9
CS(=O)(=O)C(O)C(=O)O[CH-]C#N: C | 1465.5

CC(=O)CC=CC(O)[N+](=O)[O-]:

CC(=O)CC=C[C-](O)[N+](=O)[O-]: C | 1389.4
CC(=O)[CH-]C=CC(O)[N+](=O)[O-]: C | 1400.8

C#CCOC(=O)NC[N+](=O)[O-]:

C#CCOC(=O)[N-]C[N+](=O)[O-]: N | 1424.9
C#CCOC(=O)N[CH-][N+](=O)[O-]: C | 1443.0
[C-]#CCOC(=O)NC[N+](=O)[O-]: C | 1534.4

O=C(O)CBS:

O=C(O)CB[S-]: S | 1358.3
O=C(O)[CH-]BS: C | 1412.9
O=C([O-])CBS: O | 1437.9

NCCNC(=O)CC(N)=O:

NCC[N-]C(=O)CC(N)=O: N | 1449.8
NCCNC(=O)[CH-]C(N)=O: C | 1451.1
[NH-]C(=O)CC(=O)NCCN: N | 1454.9

CC(=O)NC1CN1C(N)=O:

CC(=O)[N-]C1CN1C(N)=O: N | 1433.1
CC(=O)NC1CN1C([NH-])=O: N | 1481.9
[CH2-]C(=O)NC1CN1C(N)=O: C | 1510.0